Bonds broken and formed, computed (isolated molecules, 298.15 K, bond dissociation enthalpies in kcal/mol, from a machine-learned potential, ±0.5 kcal/mol):

C=CC1=NOCC1 + chloromethane (CCl) → propene (C=CC) + ClC1=NOCC1: ΔH 7.0 kcal/mol
  broken: C-C in C=CC1=NOCC1 120.0, C-Cl in chloromethane (CCl) 83.6
  formed: C-C in propene (C=CC) 101.1, C-Cl in ClC1=NOCC1 95.5